Computed heats of reaction (gas phase, 298.15 K, ±0.8 kcal/mol)

reaction	reaction enthalpy (kcal/mol)	Gibbs energy of reaction (kcal/mol)
C=CCC=Cc1cccc(CN)c1 + O (water) → C=CCCC(O)c1cccc(CN)c1	-8.1	3.7
C=CCC=Cc1cccc(CN)c1 + C=CC=C (1,3-butadiene) → NCc1cccc(C=CCC2CC=CCC2)c1	-40.3	-24.7
C=CCC=Cc1cccc(CN)c1 + Br (hydrogen bromide) → NCc1cccc(C=CCCCBr)c1	-18.1	-6.5
C=CCC=Cc1cccc(CN)c1 + Cl (hydrogen chloride) → C=CCCC(Cl)c1cccc(CN)c1	-13.2	-1.6